## Geometry, calculated (isolated molecules, Å, at the energy minimum)

### CS[C@@]1(C=O)C[C@@H](C#N)C1, C7H9NOS

19
C7H9NOS
C -2.433 1.406 0.081
S -1.338 0.754 1.358
C 0.081 0.338 0.331
C 0.659 1.644 -0.153
O 0.643 2.011 -1.303
C 1.149 -0.533 1.031
C 1.319 -1.291 -0.312
C 1.471 -2.735 -0.247
N 1.566 -3.886 -0.176
C -0.055 -0.731 -0.768
H -2.631 0.646 -0.671
H -3.364 1.667 0.578
H -2.014 2.292 -0.388
H 1.076 2.277 0.650
H 2.023 -0.027 1.433
H 0.703 -1.169 1.793
H 2.128 -0.869 -0.905
H -0.122 -0.367 -1.789
H -0.861 -1.427 -0.546

Rotational constants (GHz): 1.977, 0.728, 0.631

### CC(C)(C)c1cc([N+](=O)[O-])nc(O)n1, C8H11N3O3

25
C8H11N3O3
C 0.162 -1.109 -2.046
C 0.071 0.260 -1.381
C -1.181 0.989 -1.878
C 1.314 1.084 -1.732
C -0.014 0.151 0.129
C -0.001 -1.070 0.811
C -0.088 -0.976 2.182
N -0.084 -2.226 2.995
O -0.013 -3.275 2.369
O -0.148 -2.118 4.202
N -0.178 0.141 2.867
C -0.179 1.239 2.112
O -0.266 2.408 2.748
N -0.102 1.308 0.792
H -0.713 -1.722 -1.832
H 1.054 -1.653 -1.732
H 0.218 -0.977 -3.126
H -2.083 0.426 -1.633
H -1.132 1.099 -2.961
H -1.254 1.975 -1.426
H 1.381 1.198 -2.813
H 1.260 2.071 -1.276
H 2.221 0.590 -1.383
H 0.069 -2.025 0.324
H -0.314 2.210 3.690

Rotational constants (GHz): 1.040, 0.501, 0.365

### NCOC(=S)CC(F)F, C4H7F2NOS

16
C4H7F2NOS
N 0.731 -0.980 2.716
C 0.295 0.219 2.121
O 0.596 0.350 0.683
C -0.150 -0.318 -0.176
S -1.391 -1.325 0.179
C 0.268 -0.020 -1.593
C -0.805 0.757 -2.317
F -0.978 1.966 -1.722
F -0.400 0.993 -3.591
H 1.727 -1.119 2.641
H 0.232 -1.783 2.365
H -0.780 0.323 2.224
H 0.816 1.072 2.540
H 1.183 0.570 -1.601
H 0.422 -0.955 -2.127
H -1.766 0.250 -2.344

Rotational constants (GHz): 2.691, 0.710, 0.638

### CC(C)(C)c1nccc(CC(=O)O)n1, C10H14N2O2

28
C10H14N2O2
C -0.484 0.545 2.149
C -1.107 -0.513 1.246
C -2.604 -0.235 1.078
C -0.915 -1.898 1.870
C -0.477 -0.512 -0.133
N -0.870 -1.476 -0.973
C -0.307 -1.486 -2.178
C 0.637 -0.550 -2.576
C 0.967 0.430 -1.655
C 1.924 1.541 -1.978
C 2.932 1.928 -0.897
O 4.036 2.302 -1.183
O 2.499 1.886 0.363
N 0.408 0.441 -0.437
H -0.965 0.504 3.126
H 0.582 0.372 2.293
H -0.617 1.548 1.746
H -3.092 -0.258 2.052
H -3.064 -0.986 0.438
H -2.771 0.749 0.637
H -1.372 -2.667 1.252
H -1.376 -1.919 2.858
H 0.145 -2.129 1.986
H -0.624 -2.274 -2.849
H 1.087 -0.581 -3.557
H 1.338 2.444 -2.171
H 2.486 1.320 -2.880
H 1.605 1.474 0.372

Rotational constants (GHz): 1.140, 0.470, 0.365

### c1ccc(-c2cccnc2C2CCC2)cc1, C15H15N

31
C15H15N
C 0.438 1.459 -3.475
C 1.075 0.240 -3.274
C 0.689 -0.583 -2.222
C -0.333 -0.196 -1.354
C -0.735 -1.079 -0.233
C -1.212 -2.359 -0.494
C -1.604 -3.174 0.560
C -1.501 -2.668 1.846
N -1.022 -1.453 2.123
C -0.638 -0.669 1.111
C -0.053 0.663 1.481
C 0.442 0.877 2.926
C 1.608 1.710 2.353
C 1.375 1.024 0.990
C -0.976 1.024 -1.572
C -0.593 1.846 -2.624
H 0.738 2.101 -4.291
H 1.874 -0.069 -3.932
H 1.193 -1.527 -2.058
H -1.287 -2.701 -1.518
H -1.985 -4.170 0.389
H -1.808 -3.261 2.698
H -0.738 1.466 1.202
H 0.785 -0.065 3.348
H -0.240 1.350 3.627
H 2.586 1.596 2.815
H 1.359 2.769 2.306
H 1.981 0.122 0.889
H 1.466 1.619 0.085
H -1.784 1.323 -0.919
H -1.102 2.787 -2.783

Rotational constants (GHz): 0.738, 0.473, 0.326

### CCO[C@H](Nc1cnncn1)O/N=C/[C@H]1CN[C@H]1F, C10H15FN6O2

34
C10H15FN6O2
C -0.447 -2.599 1.446
C 0.626 -1.694 2.010
O 1.718 -1.482 1.107
C 1.409 -0.768 -0.035
N 2.644 -0.666 -0.734
C 2.718 -0.238 -2.018
C 3.971 0.035 -2.619
N 4.071 0.427 -3.865
N 2.946 0.571 -4.594
C 1.803 0.302 -3.989
N 1.607 -0.096 -2.723
O 0.958 0.545 0.273
N -0.440 0.576 0.209
C -0.885 1.699 0.610
C -2.353 1.943 0.644
C -3.252 0.720 0.370
N -3.426 0.568 1.834
C -2.937 1.896 2.074
F -2.017 1.966 3.097
H -1.179 -2.812 2.224
H -0.017 -3.540 1.105
H -0.975 -2.126 0.620
H 0.208 -0.733 2.311
H 1.093 -2.149 2.880
H 0.644 -1.231 -0.655
H 3.472 -0.668 -0.164
H 4.897 -0.070 -2.067
H 0.917 0.424 -4.596
H -0.206 2.475 0.953
H -2.595 2.850 0.093
H -4.162 0.998 -0.162
H -2.779 -0.130 -0.110
H -4.347 0.348 2.182
H -3.686 2.658 2.291

Rotational constants (GHz): 0.654, 0.185, 0.162